**Bond strengths (calculated, gas phase, 298.15 K, some bonds left out, from a machine-learned potential, ±2 kJ/mol)**

**CC(=O)Oc1ccc2cccc(O)c2c1**

{"bond": "C-C", "radicals_formed": "[CH3] (methyl radical) + O=[C]Oc1ccc2cccc(O)c2c1", "bond_dissociation_enthalpy_kj_per_mol": 389}
{"bond": "C-O", "radicals_formed": "C[C]=O (acetyl radical) + [O]c1ccc2cccc(O)c2c1", "bond_dissociation_enthalpy_kj_per_mol": 306}
{"bond": "C-O", "radicals_formed": "CC([O])=O + Oc1cccc2cc[c]cc12", "bond_dissociation_enthalpy_kj_per_mol": 419}
{"bond": "C-O", "radicals_formed": "CC(=O)Oc1ccc2ccc[c]c2c1 + [OH] (hydroxyl radical)", "bond_dissociation_enthalpy_kj_per_mol": 469}
{"bond": "C-H", "radicals_formed": "[CH2]C(=O)Oc1ccc2cccc(O)c2c1 + [H] (hydrogen atom)", "bond_dissociation_enthalpy_kj_per_mol": 412}
{"bond": "C-H", "radicals_formed": "CC(=O)Oc1[c]cc2cccc(O)c2c1 + [H] (hydrogen atom)", "bond_dissociation_enthalpy_kj_per_mol": 477}
{"bond": "C-H", "radicals_formed": "CC(=O)Oc1c[c]c2cccc(O)c2c1 + [H] (hydrogen atom)", "bond_dissociation_enthalpy_kj_per_mol": 475}
{"bond": "C-H", "radicals_formed": "CC(=O)Oc1ccc2[c]ccc(O)c2c1 + [H] (hydrogen atom)", "bond_dissociation_enthalpy_kj_per_mol": 477}
{"bond": "C-H", "radicals_formed": "CC(=O)Oc1ccc2c[c]cc(O)c2c1 + [H] (hydrogen atom)", "bond_dissociation_enthalpy_kj_per_mol": 472}
{"bond": "C-H", "radicals_formed": "CC(=O)Oc1ccc2cc[c]c(O)c2c1 + [H] (hydrogen atom)", "bond_dissociation_enthalpy_kj_per_mol": 475}
{"bond": "O-H", "radicals_formed": "CC(=O)Oc1ccc2cccc([O])c2c1 + [H] (hydrogen atom)", "bond_dissociation_enthalpy_kj_per_mol": 341}
{"bond": "C-H", "radicals_formed": "CC(=O)Oc1[c]c2c(O)cccc2cc1 + [H] (hydrogen atom)", "bond_dissociation_enthalpy_kj_per_mol": 467}

**CCCC(Br)c1ccc(C#N)cc1**

{"bond": "C-C", "radicals_formed": "[CH3] (methyl radical) + [CH2]CC(Br)c1ccc(C#N)cc1", "bond_dissociation_enthalpy_kj_per_mol": 377}
{"bond": "C-C", "radicals_formed": "[CH2]C (ethyl radical) + [CH2]C(Br)c1ccc(C#N)cc1", "bond_dissociation_enthalpy_kj_per_mol": 366}
{"bond": "C-C", "radicals_formed": "[CH2]CC + N#Cc1ccc([CH]Br)cc1", "bond_dissociation_enthalpy_kj_per_mol": 325}
{"bond": "C-Br", "radicals_formed": "CCC[CH]c1ccc(C#N)cc1 + [Br] (bromine atom)", "bond_dissociation_enthalpy_kj_per_mol": 242}
{"bond": "C-C", "radicals_formed": "CCC[CH]Br + N#Cc1cc[c]cc1", "bond_dissociation_enthalpy_kj_per_mol": 426}
{"bond": "C-C", "radicals_formed": "CCCC(Br)c1cc[c]cc1 + [C]#N", "bond_dissociation_enthalpy_kj_per_mol": 560}
{"bond": "C-H", "radicals_formed": "[CH2]CCC(Br)c1ccc(C#N)cc1 + [H] (hydrogen atom)", "bond_dissociation_enthalpy_kj_per_mol": 425}
{"bond": "C-H", "radicals_formed": "C[CH]CC(Br)c1ccc(C#N)cc1 + [H] (hydrogen atom)", "bond_dissociation_enthalpy_kj_per_mol": 414}
{"bond": "C-H", "radicals_formed": "CCC[C](Br)c1ccc(C#N)cc1 + [H] (hydrogen atom)", "bond_dissociation_enthalpy_kj_per_mol": 362}
{"bond": "C-H", "radicals_formed": "CCCC(Br)c1[c]cc(C#N)cc1 + [H] (hydrogen atom)", "bond_dissociation_enthalpy_kj_per_mol": 476}
{"bond": "C-H", "radicals_formed": "CCCC(Br)c1c[c]c(C#N)cc1 + [H] (hydrogen atom)", "bond_dissociation_enthalpy_kj_per_mol": 479}

**COCCOC(C)=N**

{"bond": "C-O", "radicals_formed": "[CH3] (methyl radical) + CC(=N)OCC[O]", "bond_dissociation_enthalpy_kj_per_mol": 349}
{"bond": "C-O", "radicals_formed": "C[O] (methoxy radical) + [CH2]COC(C)=N", "bond_dissociation_enthalpy_kj_per_mol": 358}
{"bond": "C-C", "radicals_formed": "[CH2]OC + [CH2]OC(C)=N", "bond_dissociation_enthalpy_kj_per_mol": 357}
{"bond": "C-O", "radicals_formed": "[CH2]COC + CC(=N)[O]", "bond_dissociation_enthalpy_kj_per_mol": 334}
{"bond": "C-O", "radicals_formed": "COCC[O] + C[C]=N", "bond_dissociation_enthalpy_kj_per_mol": 408}
{"bond": "C-C", "radicals_formed": "COCCO[C]=N + [CH3] (methyl radical)", "bond_dissociation_enthalpy_kj_per_mol": 399}
{"bond": "C-H", "radicals_formed": "[CH2]OCCOC(C)=N + [H] (hydrogen atom)", "bond_dissociation_enthalpy_kj_per_mol": 402}
{"bond": "C-H", "radicals_formed": "CO[CH]COC(C)=N + [H] (hydrogen atom)", "bond_dissociation_enthalpy_kj_per_mol": 394}
{"bond": "C-H", "radicals_formed": "COC[CH]OC(C)=N + [H] (hydrogen atom)", "bond_dissociation_enthalpy_kj_per_mol": 410}
{"bond": "C-H", "radicals_formed": "[CH2]C(=N)OCCOC + [H] (hydrogen atom)", "bond_dissociation_enthalpy_kj_per_mol": 403}
{"bond": "N-H", "radicals_formed": "COCCOC(C)=[N] + [H] (hydrogen atom)", "bond_dissociation_enthalpy_kj_per_mol": 411}

**O=C=NCC(F)(F)F**

{"bond": "C-N", "radicals_formed": "[N]=C=O + [CH2]C(F)(F)F", "bond_dissociation_enthalpy_kj_per_mol": 379}
{"bond": "C-C", "radicals_formed": "[CH2]N=C=O + F[C](F)F", "bond_dissociation_enthalpy_kj_per_mol": 382}
{"bond": "C-F", "radicals_formed": "O=C=NC[C](F)F + [F] (fluorine atom)", "bond_dissociation_enthalpy_kj_per_mol": 531}
{"bond": "C-H", "radicals_formed": "O=C=N[CH]C(F)(F)F + [H] (hydrogen atom)", "bond_dissociation_enthalpy_kj_per_mol": 396}

**CC(C)(C)COC(=O)C(N)C(N)=O**

{"bond": "C-C", "radicals_formed": "[CH3] (methyl radical) + C[C](C)COC(=O)C(N)C(N)=O", "bond_dissociation_enthalpy_kj_per_mol": 365}
{"bond": "C-C", "radicals_formed": "C[C](C)C (tert-butyl radical) + [CH2]OC(=O)C(N)C(N)=O", "bond_dissociation_enthalpy_kj_per_mol": 373}
{"bond": "C-O", "radicals_formed": "[CH2]C(C)(C)C + NC(=O)C(N)C([O])=O", "bond_dissociation_enthalpy_kj_per_mol": 390}
{"bond": "C-O", "radicals_formed": "CC(C)(C)C[O] + NC(=O)C(N)[C]=O", "bond_dissociation_enthalpy_kj_per_mol": 425}
{"bond": "C-C", "radicals_formed": "CC(C)(C)CO[C]=O + N[CH]C(N)=O", "bond_dissociation_enthalpy_kj_per_mol": 317}
{"bond": "C-N", "radicals_formed": "CC(C)(C)COC(=O)[CH]C(N)=O + [NH2] (amino radical)", "bond_dissociation_enthalpy_kj_per_mol": 332}
{"bond": "C-C", "radicals_formed": "CC(C)(C)COC(=O)[CH]N + N[C]=O", "bond_dissociation_enthalpy_kj_per_mol": 291}
{"bond": "C-N", "radicals_formed": "CC(C)(C)COC(=O)C(N)[C]=O + [NH2] (amino radical)", "bond_dissociation_enthalpy_kj_per_mol": 426}
{"bond": "C-H", "radicals_formed": "[CH2]C(C)(C)COC(=O)C(N)C(N)=O + [H] (hydrogen atom)", "bond_dissociation_enthalpy_kj_per_mol": 428}
{"bond": "C-H", "radicals_formed": "CC(C)(C)[CH]OC(=O)C(N)C(N)=O + [H] (hydrogen atom)", "bond_dissociation_enthalpy_kj_per_mol": 416}
{"bond": "C-H", "radicals_formed": "CC(C)(C)COC(=O)[C](N)C(N)=O + [H] (hydrogen atom)", "bond_dissociation_enthalpy_kj_per_mol": 301}
{"bond": "N-H", "radicals_formed": "CC(C)(C)COC(=O)C([NH])C(N)=O + [H] (hydrogen atom)", "bond_dissociation_enthalpy_kj_per_mol": 426}
{"bond": "N-H", "radicals_formed": "CC(C)(C)COC(=O)C(N)C([NH])=O + [H] (hydrogen atom)", "bond_dissociation_enthalpy_kj_per_mol": 486}

**CC(=O)Oc1cscc1C(C)=O**

{"bond": "C-C", "radicals_formed": "[CH3] (methyl radical) + CC(=O)c1cscc1O[C]=O", "bond_dissociation_enthalpy_kj_per_mol": 401}
{"bond": "C-O", "radicals_formed": "C[C]=O (acetyl radical) + CC(=O)c1cscc1[O]", "bond_dissociation_enthalpy_kj_per_mol": 305}
{"bond": "C-O", "radicals_formed": "CC([O])=O + CC(=O)c1[c]csc1", "bond_dissociation_enthalpy_kj_per_mol": 421}
{"bond": "C-C", "radicals_formed": "CC(=O)Oc1[c]csc1 + C[C]=O (acetyl radical)", "bond_dissociation_enthalpy_kj_per_mol": 427}
{"bond": "C-C", "radicals_formed": "CC(=O)Oc1cscc1[C]=O + [CH3] (methyl radical)", "bond_dissociation_enthalpy_kj_per_mol": 358}
{"bond": "C-H", "radicals_formed": "[CH2]C(=O)Oc1cscc1C(C)=O + [H] (hydrogen atom)", "bond_dissociation_enthalpy_kj_per_mol": 415}
{"bond": "C-H", "radicals_formed": "CC(=O)Oc1[c]scc1C(C)=O + [H] (hydrogen atom)", "bond_dissociation_enthalpy_kj_per_mol": 498}
{"bond": "C-H", "radicals_formed": "CC(=O)Oc1cs[c]c1C(C)=O + [H] (hydrogen atom)", "bond_dissociation_enthalpy_kj_per_mol": 490}
{"bond": "C-H", "radicals_formed": "[CH2]C(=O)c1cscc1OC(C)=O + [H] (hydrogen atom)", "bond_dissociation_enthalpy_kj_per_mol": 405}